**Vibrations (computed, gas phase, harmonic)**

O=C(CNc1ccccc1F)N[C@@]1([N+](=O)[O-])CCS[C@@H](/C=N\O)C1, C14H17FN4O4S:

Frequencies (harmonic, cm-1): 17, 23, 33, 49, 59, 62, 69, 96, 97, 110, 136, 148, 174, 204, 222, 232, 262, 284, 291, 301, 319, 345, 362, 373, 399, 432, 448, 456, 477, 491, 511, 540, 551, 570, 580, 594, 615, 630, 640, 668, 705, 722, 732, 754, 762, 803, 828, 844, 850, 860, 874, 884, 910, 932, 934, 962, 972, 979, 1027, 1033, 1046, 1056, 1080, 1113, 1121, 1153, 1165, 1172, 1186, 1216, 1229, 1232, 1250, 1257, 1274, 1286, 1294, 1320, 1324, 1334, 1356, 1368, 1371, 1381, 1388, 1390, 1411, 1472, 1475, 1486, 1486, 1500, 1514, 1545, 1566, 1619, 1638, 1671, 1699, 1779, 2960, 3040, 3042, 3063, 3067, 3083, 3101, 3131, 3150, 3179, 3188, 3201, 3208, 3220, 3570, 3603, 3841
Zero-point energy: 832 kJ/mol
Entropy at 298.15 K (vibrations below 60 cm^-1 counted as 60): 665.9 J/(mol K)
Rotational constants (GHz): 0.540, 0.083, 0.078

NC[C@@H]1C[C@H](S(=O)(=O)c2ccccn2)[C@H]1CO, C11H16N2O3S:

Frequencies (harmonic, cm-1): 24, 34, 45, 71, 106, 132, 154, 176, 191, 227, 242, 247, 260, 293, 307, 323, 374, 405, 448, 454, 486, 497, 562, 595, 618, 638, 710, 750, 755, 779, 792, 829, 878, 915, 924, 936, 977, 989, 1009, 1022, 1027, 1038, 1061, 1062, 1078, 1098, 1105, 1122, 1142, 1146, 1151, 1160, 1165, 1198, 1220, 1250, 1256, 1273, 1281, 1284, 1317, 1321, 1330, 1345, 1372, 1384, 1408, 1434, 1463, 1489, 1495, 1499, 1514, 1521, 1615, 1627, 1658, 2973, 3006, 3024, 3055, 3071, 3072, 3082, 3113, 3148, 3185, 3200, 3215, 3226, 3503, 3562, 3588
Zero-point energy: 712 kJ/mol
Entropy at 298.15 K (vibrations below 60 cm^-1 counted as 60): 536.4 J/(mol K)
Rotational constants (GHz): 0.677, 0.309, 0.247

O=c1cc(-c2ccc([N+](=O)[O-])cc2)[nH]c(=O)[nH]1, C10H7N3O4:

Frequencies (harmonic, cm-1): 38, 48, 64, 77, 138, 155, 170, 222, 224, 300, 357, 391, 419, 464, 482, 522, 526, 549, 581, 611, 626, 651, 689, 708, 715, 738, 767, 773, 842, 855, 861, 884, 891, 990, 1000, 1004, 1015, 1034, 1089, 1124, 1134, 1201, 1252, 1270, 1311, 1336, 1357, 1385, 1403, 1431, 1434, 1513, 1541, 1589, 1645, 1654, 1681, 1774, 1808, 3192, 3206, 3236, 3237, 3249, 3610, 3637
Zero-point energy: 447 kJ/mol
Entropy at 298.15 K (vibrations below 60 cm^-1 counted as 60): 489.9 J/(mol K)
Rotational constants (GHz): 1.352, 0.200, 0.179

F[C@@H](Cl)CCCl, C3H5Cl2F:

Frequencies (harmonic, cm-1): 54, 125, 211, 315, 378, 424, 520, 680, 710, 857, 983, 1047, 1091, 1124, 1180, 1244, 1318, 1342, 1355, 1419, 1475, 1495, 3056, 3102, 3113, 3143, 3168
Zero-point energy: 209 kJ/mol
Entropy at 298.15 K (vibrations below 60 cm^-1 counted as 60): 350.5 J/(mol K)
Rotational constants (GHz): 3.620, 1.231, 1.079

Cc1ccc([C@@H](O)[C@@H](O)CC(F)(F)F)cc1, C11H13F3O2:

Frequencies (harmonic, cm-1): 19, 30, 37, 43, 94, 103, 144, 170, 194, 249, 299, 306, 337, 350, 367, 378, 412, 424, 456, 474, 522, 542, 560, 582, 629, 649, 714, 736, 785, 825, 855, 862, 879, 887, 937, 968, 992, 1009, 1033, 1041, 1065, 1102, 1116, 1135, 1158, 1184, 1200, 1223, 1237, 1246, 1264, 1289, 1298, 1323, 1337, 1352, 1383, 1401, 1418, 1436, 1444, 1453, 1473, 1497, 1502, 1559, 1624, 1668, 3011, 3038, 3039, 3083, 3106, 3128, 3143, 3162, 3173, 3182, 3213, 3807, 3849
Zero-point energy: 599 kJ/mol
Entropy at 298.15 K (vibrations below 60 cm^-1 counted as 60): 525.8 J/(mol K)
Rotational constants (GHz): 0.819, 0.295, 0.253

CC(C)COCOCC1CC1, C9H18O2:

Frequencies (harmonic, cm-1): 21, 29, 39, 81, 121, 162, 163, 218, 247, 253, 271, 340, 367, 406, 424, 446, 482, 648, 781, 822, 851, 854, 926, 927, 934, 941, 960, 989, 1008, 1014, 1039, 1054, 1076, 1108, 1137, 1161, 1163, 1192, 1201, 1204, 1210, 1222, 1228, 1282, 1292, 1323, 1341, 1379, 1379, 1406, 1417, 1427, 1441, 1458, 1475, 1496, 1497, 1510, 1512, 1519, 1520, 1523, 1529, 2974, 2992, 3021, 3027, 3028, 3034, 3044, 3050, 3080, 3099, 3104, 3115, 3132, 3144, 3149, 3176, 3231, 3244
Zero-point energy: 688 kJ/mol
Entropy at 298.15 K (vibrations below 60 cm^-1 counted as 60): 474.1 J/(mol K)
Rotational constants (GHz): 1.828, 0.476, 0.413